A distorted molecule: computed positions (Å), relaxed positions (Å), forces (kJ/mol/Å, ±0.9) and work on the way back, half of force times distance (kJ/mol); atoms in the order of the SMILES, hydrogens last

O=C1OC[C@@H](c2ccc(F)cc2)[C@H]1C(F)(F)F:

25
positions, relaxed positions, forces, work
O -2.341 1.448 -2.123 -2.312 1.493 -2.120 -16.3 -47.9 49.4 -1.2
C -1.987 0.441 -1.562 -1.961 0.500 -1.564 -6.6 352.5 -32.6 10.3
O -1.513 -0.577 -2.223 -1.508 -0.596 -2.217 54.0 -233.8 123.5 2.7
C -1.176 -1.583 -1.163 -1.155 -1.629 -1.281 79.5 -476.1 -609.3 47.7
C -0.880 -0.942 0.045 -0.900 -0.923 0.054 -50.9 211.4 284.0 3.8
C 0.496 -0.422 0.149 0.531 -0.466 0.224 336.1 -68.4 392.6 22.1
C 1.319 0.057 -0.904 1.280 0.036 -0.843 -384.7 -181.0 410.4 21.9
C 2.527 0.486 -0.620 2.591 0.452 -0.657 592.6 133.7 -117.3 18.9
C 3.164 0.324 0.617 3.144 0.360 0.606 -36.1 101.7 -119.1 2.8
F 4.434 0.764 0.836 4.414 0.754 0.790 -95.8 -42.4 -43.0 2.2
C 2.438 -0.150 1.669 2.435 -0.131 1.686 190.3 16.2 206.3 1.6
C 1.161 -0.542 1.558 1.124 -0.542 1.482 -319.3 5.1 -430.0 22.2
C -1.887 0.214 -0.064 -1.939 0.204 -0.069 -235.2 -198.7 -7.0 7.1
C -1.713 1.360 0.831 -1.756 1.434 0.791 -349.6 364.6 -327.8 27.6
F -1.623 1.098 2.044 -1.553 1.072 2.068 54.2 -143.1 379.8 8.3
F -0.792 2.172 0.461 -0.724 2.184 0.418 263.1 82.9 -50.3 10.5
F -2.854 2.238 0.714 -2.847 2.196 0.765 52.9 -168.8 20.1 4.2
H -2.004 -2.384 -1.179 -1.987 -2.331 -1.212 101.8 141.2 28.5 4.1
H -0.222 -2.107 -1.618 -0.277 -2.137 -1.667 -185.8 74.6 87.3 1.9
H -1.157 -1.576 0.895 -1.154 -1.580 0.883 36.1 15.9 -11.5 0.1
H 0.833 0.098 -1.781 0.844 0.114 -1.830 -85.5 41.9 -330.6 8.0
H 3.170 0.832 -1.482 3.180 0.844 -1.473 -68.1 -14.1 112.6 0.1
H 2.957 -0.171 2.629 2.904 -0.189 2.657 -21.5 -15.7 -13.7 0.5
H 0.594 -0.926 2.395 0.553 -0.923 2.318 -2.3 4.4 -10.8 0.5
H -2.915 -0.215 0.160 -2.924 -0.195 0.186 97.2 43.8 8.4 0.1

Sum of the work: 228.1 kJ/mol. Energy above the relaxed shape: 232.9 kJ/mol